# Calculated enthalpies of homolysis (gas phase, 298.15 K, ±0.4 kcal/mol)

## CSC(Cl)Cl

bond	radicals formed	enthalpy of homolysis (kcal/mol)
C-H	[CH2]SC(Cl)Cl + hydrogen atom ([H])	96.5
C-H	CS[C](Cl)Cl + hydrogen atom ([H])	90.9
C-S	methyl radical ([CH3]) + [S]C(Cl)Cl	77.4
C-Cl	CS[CH]Cl + chlorine atom ([Cl])	72.5
C-S	C[S] + Cl[CH]Cl	67.7

## ClC(Cl)Br

bond	radicals formed	enthalpy of homolysis (kcal/mol)
C-H	Cl[C](Cl)Br + hydrogen atom ([H])	93.3
C-Cl	chlorine atom ([Cl]) + Cl[CH]Br	74.5
C-Br	Cl[CH]Cl + bromine atom ([Br])	59.5

## ClC(Cl)C1CC1

bond	radicals formed	enthalpy of homolysis (kcal/mol)
C-H	ClC(Cl)C1[CH]C1 + hydrogen atom ([H])	109.4
C-H	ClC(Cl)[C]1CC1 + hydrogen atom ([H])	107.1
C-C	Cl[CH]Cl + [CH]1CC1	97.0
C-H	Cl[C](Cl)C1CC1 + hydrogen atom ([H])	93.8
C-Cl	chlorine atom ([Cl]) + Cl[CH]C1CC1	77.6

## ClC(Cl)C1CCC1

bond	radicals formed	enthalpy of homolysis (kcal/mol)
C-H	ClC(Cl)C1[CH]CC1 + hydrogen atom ([H])	100.6
C-H	ClC(Cl)C1C[CH]C1 + hydrogen atom ([H])	100.3
C-H	ClC(Cl)[C]1CCC1 + hydrogen atom ([H])	98.6
C-H	Cl[C](Cl)C1CCC1 + hydrogen atom ([H])	95.0
C-C	Cl[CH]Cl + [CH]1CCC1	90.1
C-Cl	chlorine atom ([Cl]) + Cl[CH]C1CCC1	79.6